Geometry (calculated, isolated molecules, Å, at the energy minimum)

OCC[C@@H]1NC[C@H]2C[C@@H]3CCCC[C@@]32N1, C12H22N2O

37
C12H22N2O
H 2.25 2.38 -2.00
H 0.69 -1.91 3.41
N -0.83 -0.04 2.21
C -0.27 2.44 -0.50
H -0.72 -3.31 1.09
H 0.39 1.72 -3.48
H -1.70 1.86 2.21
H 1.47 -2.52 1.95
H -0.70 2.72 -1.46
C -0.18 0.29 -0.50
C 1.09 0.95 -3.15
C 0.88 1.41 -0.65
H -1.38 -1.00 -1.72
C -0.76 -0.11 -1.86
H 1.25 -0.12 1.82
H 2.61 0.69 -1.67
C -0.59 -3.07 2.16
H -0.49 -1.62 0.06
H 1.01 -1.12 -2.57
O -1.82 -2.62 2.71
H -2.16 1.25 -0.03
N 0.21 -0.91 0.22
C 1.79 1.39 -1.87
C -0.89 1.33 1.71
C 0.55 -2.08 2.34
H -0.74 -0.02 3.22
H -0.34 -4.00 2.66
H 0.04 1.87 1.95
H 1.82 0.83 -3.94
H -0.06 3.34 0.07
C -1.10 1.33 0.21
C 0.32 -0.34 -2.91
H -0.13 -0.69 -3.83
H -1.42 0.67 -2.21
H -1.92 -1.70 2.43
C 0.35 -0.73 1.65
H 1.49 1.45 0.25

Rotational constants (GHz): 1.122, 0.405, 0.355

c1cc2ccc(/N=N/[C@@]34CN[C@H]5CCCC[C@]53SCS4)cc2s1, C17H19N3S3

42
C17H19N3S3
H -1.72 -2.90 -0.35
C 4.62 0.52 0.67
H 1.25 2.35 0.30
H 3.62 -1.16 -0.30
S -3.03 1.34 -0.98
N 1.30 -0.20 -0.68
H -4.86 -1.10 -0.40
C 2.20 1.86 0.41
H -4.63 -2.14 1.79
C 5.72 2.30 1.73
H -3.04 -2.77 1.40
C -0.66 -1.83 -1.72
C -3.73 -1.93 1.21
C -3.08 -0.63 1.68
H 5.85 3.29 2.15
H -1.18 2.63 -1.84
C -2.90 -1.46 -1.14
H 3.15 3.51 1.37
H -1.34 0.58 1.20
S 6.21 -0.11 0.94
C -2.13 -0.22 -0.63
S -1.12 0.55 -3.05
C 6.70 1.37 1.68
H 7.71 1.47 2.04
H -3.78 0.19 1.57
C -1.82 -0.34 0.86
H -2.82 -0.69 2.74
H -1.10 -1.15 1.01
C 4.50 1.83 1.15
C 3.55 -0.14 0.07
N -1.89 -2.50 -1.26
H -2.51 2.48 -3.02
C -4.08 -1.85 -0.27
C 3.26 2.50 1.01
C 2.35 0.54 -0.06
N 0.24 0.43 -0.81
H -4.49 -2.80 -0.63
H 0.22 -2.19 -1.19
C -0.84 -0.31 -1.47
H -0.50 -2.02 -2.78
C -1.92 1.96 -2.27
H -3.26 -1.23 -2.15

Rotational constants (GHz): 0.470, 0.098, 0.095

C=C[C@@H](S/C=C/CC(=O)O)C(C)C, C10H16O2S

29
C10H16O2S
C 0.21 0.81 1.42
H 2.94 -0.52 -1.56
C 1.82 -0.45 -3.38
H 2.56 -0.97 -3.98
C -1.43 0.35 -1.76
S 1.38 -0.26 0.70
H 1.90 -2.65 -0.69
C 0.93 -0.06 -1.06
H -0.03 1.71 0.86
C 1.85 -2.35 -1.74
H 1.95 0.62 -3.52
H -0.11 -0.31 3.17
C 1.96 -0.84 -1.91
O -3.40 1.91 4.15
C -2.49 0.97 3.82
H -1.49 2.41 2.62
C -0.33 0.60 2.63
H 1.03 1.00 -1.30
H -2.45 0.01 -1.90
H -4.16 1.43 4.50
H -1.20 1.37 -2.01
H 2.67 -2.84 -2.26
O -2.68 -0.21 3.98
H -0.74 2.06 4.15
C -1.22 1.60 3.29
H 0.83 -0.72 -3.75
C -0.49 -0.47 -1.29
H -0.74 -1.49 -1.03
H 0.92 -2.72 -2.16

Rotational constants (GHz): 1.535, 0.259, 0.245

C=C[C@@H](S/C=C\CC(=O)O)C(C)C, C10H16O2S

29
C10H16O2S
H 3.60 1.48 -1.64
H 0.93 1.61 2.28
H 1.85 1.68 -2.20
C 0.68 1.11 0.22
H -1.71 2.33 0.94
C 0.80 3.43 1.16
C -2.18 -3.96 -1.24
S 0.25 -0.62 0.65
C 0.50 -1.41 -0.89
H -3.74 -4.97 -1.05
C -0.14 -2.52 -1.25
H -0.75 -3.89 0.30
C 0.36 2.00 1.43
H 0.05 1.41 -0.62
H -1.47 0.97 2.04
C 2.12 1.17 -0.17
H 2.83 0.94 0.61
H 1.87 3.51 0.97
H 0.56 4.07 2.01
H 1.26 -0.97 -1.52
C 2.55 1.46 -1.40
C -1.12 1.97 1.78
C -1.18 -3.19 -0.42
O -2.15 -4.12 -2.43
O -3.14 -4.49 -0.46
H -1.32 2.63 2.63
H -1.73 -2.46 0.19
H 0.28 3.83 0.29
H 0.10 -2.98 -2.20

Rotational constants (GHz): 1.347, 0.276, 0.243